Computed conformers (gas phase, atoms numbered as in the SMILES, hydrogens last, from a machine-learned potential, ±0.4 kJ/mol)

O=C(O)c1ncon1

conformer: shape, relative energy (kJ/mol)
1: O1-C2-O3-H9 0°; O1-C2-C4-N5 0°, 0.0
2: O1-C2-O3-H9 180°; O1-C2-C4-N5 -180°; hydrogen bond O3-H···N5 2.12 Å, 1.9
3: O1-C2-O3-H9 0°; O1-C2-C4-N5 180°, 2.1
4: O1-C2-O3-H9 -180°; O1-C2-C4-N5 -1°; hydrogen bond O3-H···N8 2.15 Å, 3.6

O=C(O)c1nn[nH]c1OC(F)(F)F

1: O1-C2-O3-H14 180°; O1-C2-C4-N5 -180°; N7-C8-O9-C10 -90°; C8-O9-C10-F11 -176°; hydrogen bond O3-H···N5 2.15 Å, 0.0
2: O1-C2-O3-H14 0°; O1-C2-C4-N5 -179°; N7-C8-O9-C10 86°; C8-O9-C10-F11 54°, 3.0
3: O1-C2-O3-H14 0°; O1-C2-C4-N5 0°; N7-C8-O9-C10 83°; C8-O9-C10-F11 177°, 6.2
4: O1-C2-O3-H14 -180°; O1-C2-C4-N5 180°; N7-C8-O9-C10 -179°; C8-O9-C10-F11 -63°; hydrogen bond O3-H···N5 2.03 Å, 9.7

O=C(O)c1nn[nH]n1

1: O1-C2-O3-H9 180°; O1-C2-C4-N5 180°; hydrogen bond O3-H···N5 2.14 Å, 0.0
2: O1-C2-O3-H9 0°; O1-C2-C4-N5 180°, 0.4
3: O1-C2-O3-H9 0°; O1-C2-C4-N5 0°, 1.1
4: O1-C2-O3-H9 -180°; O1-C2-C4-N5 0°; hydrogen bond O3-H···N8 2.18 Å, 7.7

O=C(O)c1nnc(B(O)O[C@@H](O)[C@@H]2C[C@@]34CC[C@@H]3C[C@@H]24)s1

1: O1-C2-O3-H22 -180°; O1-C2-C4-N5 180°; N6-C7-B8-O9 1°; C7-B8-O9-H23 -1°; C7-B8-O10-C11 -179°; hydrogen bond O3-H···N5 2.12 Å; hydrogen bond O12-H···O9 2.22 Å, 0.0
2: O1-C2-O3-H22 -180°; O1-C2-C4-N5 180°; N6-C7-B8-O9 -10°; C7-B8-O9-H23 2°; C7-B8-O10-C11 0°; hydrogen bond O3-H···N5 2.11 Å; hydrogen bond O9-H···N6 2.25 Å, 15.2
3: O1-C2-O3-H22 180°; O1-C2-C4-N5 -180°; N6-C7-B8-O9 -176°; C7-B8-O9-H23 -173°; C7-B8-O10-C11 -169°; hydrogen bond O3-H···N5 2.10 Å; hydrogen bond O9-H···O12 2.01 Å, 15.9
4: O1-C2-O3-H22 -180°; O1-C2-C4-N5 180°; N6-C7-B8-O9 -13°; C7-B8-O9-H23 2°; C7-B8-O10-C11 -1°; hydrogen bond O3-H···N5 2.12 Å; hydrogen bond O9-H···N6 2.26 Å, 16.7
5: O1-C2-O3-H22 180°; O1-C2-C4-N5 -180°; N6-C7-B8-O9 6°; C7-B8-O9-H23 -176°; C7-B8-O10-C11 -172°; hydrogen bond O3-H···N5 2.10 Å; hydrogen bond O9-H···O12 2.00 Å, 21.7

O=C(O)c1nnc(Cc2cc(C(=O)[C@@H]3CCSC3)n[nH]2)o1

1: O1-C2-O3-H22 0°; O1-C2-C4-N5 177°; N6-C7-C8-C9 -26°; C7-C8-C9-C10 -158°; C10-C11-C12-O13 -3°; hydrogen bond N20-H···N6 2.14 Å, 0.0
2: O1-C2-O3-H22 0°; O1-C2-C4-N5 -179°; N6-C7-C8-C9 -23°; C7-C8-C9-C10 -159°; C10-C11-C12-O13 -3°; hydrogen bond N20-H···N6 2.14 Å, 2.6
3: O1-C2-O3-H22 0°; O1-C2-C4-N5 1°; N6-C7-C8-C9 19°; C7-C8-C9-C10 162°; C10-C11-C12-O13 -3°; hydrogen bond N20-H···N6 2.13 Å, 4.1
4: O1-C2-O3-H22 0°; O1-C2-C4-N5 3°; N6-C7-C8-C9 25°; C7-C8-C9-C10 159°; C10-C11-C12-O13 6°; hydrogen bond N20-H···N6 2.14 Å, 4.5
5: O1-C2-O3-H22 180°; O1-C2-C4-N5 -180°; N6-C7-C8-C9 19°; C7-C8-C9-C10 161°; C10-C11-C12-O13 0°; hydrogen bond O3-H···N5 2.20 Å; hydrogen bond N20-H···N6 2.14 Å, 6.2

O=C(O)c1nnc(O)c(OCSB(O)O)n1

1: O1-C2-O3-H17 180°; O1-C2-C4-N5 -179°; N6-C7-O8-H18 0°; C7-C9-O10-C11 -177°; C9-O10-C11-S12 75°; hydrogen bond O3-H···N5 1.99 Å; hydrogen bond O15-H···O1 2.08 Å, 0.0
2: O1-C2-O3-H17 0°; O1-C2-C4-N5 15°; N6-C7-O8-H18 0°; C7-C9-O10-C11 -178°; C9-O10-C11-S12 73°, 26.1